Computed electron affinities of radicals (isolated molecules, 298.15 K, ±2 kJ/mol)

| radical | anion | electron affinity (kJ/mol) |
| --- | --- | --- |
| [CH2]C(=O)ON(C(=O)O)C1CO1 | [CH2-]C(=O)ON(C(=O)O)C1CO1 | 238 |
| CC(=O)ON(C([O])=O)C1CO1 | CC(=O)ON(C(=O)[O-])C1CO1 | 418 |